## Conformers, computed (gas phase, atoms numbered as in the SMILES, hydrogens last, machine-learned potential, ±0.1 kcal/mol)

### COc1ccc(/C=C/[C@H](Cl)C=O)cc1

conformer	shape	energy above the lowest (kcal/mol)
1	C1-O2-C3-C4 -180°; C5-C6-C7-C8 -5°; C7-C8-C9-Cl10 -122°; C8-C9-C11-O12 -115°	0.00
2	C1-O2-C3-C4 0°; C5-C6-C7-C8 180°; C7-C8-C9-Cl10 9°; C8-C9-C11-O12 -98°	0.34
3	C1-O2-C3-C4 179°; C5-C6-C7-C8 0°; C7-C8-C9-Cl10 -111°; C8-C9-C11-O12 -4°	0.43
4	C1-O2-C3-C4 1°; C5-C6-C7-C8 -13°; C7-C8-C9-Cl10 10°; C8-C9-C11-O12 -98°	0.52
5	C1-O2-C3-C4 -179°; C5-C6-C7-C8 -171°; C7-C8-C9-Cl10 -111°; C8-C9-C11-O12 -4°	0.55

### COc1ccc(/C=C\[C@H](Cl)C=O)cc1

conformer	shape	energy above the lowest (kcal/mol)
1	C1-O2-C3-C4 1°; C5-C6-C7-C8 -38°; C7-C8-C9-Cl10 -135°; C8-C9-C11-O12 -107°	0.00
2	C1-O2-C3-C4 0°; C5-C6-C7-C8 144°; C7-C8-C9-Cl10 -135°; C8-C9-C11-O12 -106°	0.28
3	C1-O2-C3-C4 179°; C5-C6-C7-C8 -143°; C7-C8-C9-Cl10 -102°; C8-C9-C11-O12 -8°	0.62
4	C1-O2-C3-C4 0°; C5-C6-C7-C8 -143°; C7-C8-C9-Cl10 -102°; C8-C9-C11-O12 -6°	0.72
5	C1-O2-C3-C4 1°; C5-C6-C7-C8 -47°; C7-C8-C9-Cl10 -130°; C8-C9-C11-O12 -33°	1.17

### C=CBCCC

conformer	shape	energy above the lowest (kcal/mol)
1	C1-C2-B3-C4 -179°; C2-B3-C4-C5 -13°; B3-C4-C5-C6 -69°	0.00
2	C1-C2-B3-C4 -178°; C2-B3-C4-C5 161°; B3-C4-C5-C6 -67°	0.03
3	C1-C2-B3-C4 -179°; C2-B3-C4-C5 -180°; B3-C4-C5-C6 -179°	0.17
4	C1-C2-B3-C4 -180°; C2-B3-C4-C5 -64°; B3-C4-C5-C6 179°	1.07
5	C1-C2-B3-C4 0°; C2-B3-C4-C5 -180°; B3-C4-C5-C6 -180°	1.62

### CP(C)/C=C/C(=O)OCCC(=O)O

conformer	shape	energy above the lowest (kcal/mol)
1	C1-P2-C4-C5 -24°; C4-C5-C6-O7 177°; C5-C6-O8-C9 179°; C6-O8-C9-C10 -82°; O8-C9-C10-C11 -66°	0.00
2	C1-P2-C4-C5 -23°; C4-C5-C6-O7 177°; C5-C6-O8-C9 179°; C6-O8-C9-C10 177°; O8-C9-C10-C11 69°	0.42
3	C1-P2-C4-C5 129°; C4-C5-C6-O7 1°; C5-C6-O8-C9 -179°; C6-O8-C9-C10 -79°; O8-C9-C10-C11 -174°	0.62
4	C1-P2-C4-C5 129°; C4-C5-C6-O7 0°; C5-C6-O8-C9 -179°; C6-O8-C9-C10 178°; O8-C9-C10-C11 -70°	0.75
5	C1-P2-C4-C5 -177°; C4-C5-C6-O7 -3°; C5-C6-O8-C9 -179°; C6-O8-C9-C10 -82°; O8-C9-C10-C11 -68°	1.38

### C=C[C@H](CCl)N/C=C/CF

conformer	shape	energy above the lowest (kcal/mol)
1	C1-C2-C3-C4 -100°; C2-C3-C4-Cl5 -179°; C2-C3-N6-C7 -78°; C3-N6-C7-C8 16°; C7-C8-C9-F10 111°	0.00
2	C1-C2-C3-C4 123°; C2-C3-C4-Cl5 -68°; C2-C3-N6-C7 -75°; C3-N6-C7-C8 -5°; C7-C8-C9-F10 106°	0.35
3	C1-C2-C3-C4 -114°; C2-C3-C4-Cl5 179°; C2-C3-N6-C7 -64°; C3-N6-C7-C8 -149°; C7-C8-C9-F10 -112°	0.48
4	C1-C2-C3-C4 -119°; C2-C3-C4-Cl5 72°; C2-C3-N6-C7 -154°; C3-N6-C7-C8 -13°; C7-C8-C9-F10 -109°	1.00
5	C1-C2-C3-C4 -97°; C2-C3-C4-Cl5 180°; C2-C3-N6-C7 -77°; C3-N6-C7-C8 14°; C7-C8-C9-F10 3°	1.60

### C=C[C@H](CCl)N/C=C\CF

conformer	shape	energy above the lowest (kcal/mol)
1	C1-C2-C3-C4 139°; C2-C3-C4-Cl5 -65°; C2-C3-N6-C7 -164°; C3-N6-C7-C8 -142°; C7-C8-C9-F10 -68°	0.00
2	C1-C2-C3-C4 -110°; C2-C3-C4-Cl5 68°; C2-C3-N6-C7 -165°; C3-N6-C7-C8 -160°; C7-C8-C9-F10 52°	1.28
3	C1-C2-C3-C4 -123°; C2-C3-C4-Cl5 -64°; C2-C3-N6-C7 -68°; C3-N6-C7-C8 -53°; C7-C8-C9-F10 92°	2.01
4	C1-C2-C3-C4 -110°; C2-C3-C4-Cl5 -63°; C2-C3-N6-C7 -177°; C3-N6-C7-C8 42°; C7-C8-C9-F10 -85°	2.06
5	C1-C2-C3-C4 -4°; C2-C3-C4-Cl5 -69°; C2-C3-N6-C7 -171°; C3-N6-C7-C8 41°; C7-C8-C9-F10 -84°	2.19